## Bond dissociation enthalpy by substituent (computed, isolated molecules, 298.15 K, machine-learned potential, ±0.02 eV)

| substituent | molecule | product | bond dissociation enthalpy (eV) |
| --- | --- | --- | --- |
| methoxy | COc1ccncc1C(C)C | COc1c[c]ncc1C(C)C + [H] | 4.641 |
| dimethylamino | CC(C)c1cnccc1N(C)C | CC(C)c1cn[c]cc1N(C)C + [H] | 4.648 |
| cyclopropyl | CC(C)c1cnccc1C1CC1 | CC(C)c1cn[c]cc1C1CC1 + [H] | 4.653 |
| methylthio | CSc1ccncc1C(C)C | CSc1c[c]ncc1C(C)C + [H] | 4.654 |
| isopropyl | CC(C)c1ccncc1C(C)C | CC(C)c1c[c]ncc1C(C)C + [H] | 4.654 |
| methyl | Cc1ccncc1C(C)C | Cc1c[c]ncc1C(C)C + [H] | 4.654 |
| amino | CC(C)c1cnccc1N | CC(C)c1cn[c]cc1N + [H] | 4.654 |
| H | CC(C)c1cccnc1 (3-isopropylpyridine) | CC(C)c1cc[c]nc1 + [H] | 4.656 |
| benzyl | CC(C)c1cnccc1Cc1ccccc1 | CC(C)c1cn[c]cc1Cc1ccccc1 + [H] | 4.659 |
| aminomethyl | CC(C)c1cnccc1CN | CC(C)c1cn[c]cc1CN + [H] | 4.659 |
| ethyl | CCc1ccncc1C(C)C | CCc1c[c]ncc1C(C)C + [H] | 4.660 |
| hydroxy | CC(C)c1cnccc1O | CC(C)c1cn[c]cc1O + [H] | 4.661 |
| phenyl | CC(C)c1cnccc1-c1ccccc1 | CC(C)c1cn[c]cc1-c1ccccc1 + [H] | 4.662 |
| hydroxymethyl | CC(C)c1cnccc1CO | CC(C)c1cn[c]cc1CO + [H] | 4.663 |
| tert-butyl | CC(C)c1cnccc1C(C)(C)C | CC(C)c1cn[c]cc1C(C)(C)C + [H] | 4.665 |
| vinyl | C=Cc1ccncc1C(C)C | C=Cc1c[c]ncc1C(C)C + [H] | 4.667 |
| carbamoyl | CC(C)c1cnccc1C(N)=O | CC(C)c1cn[c]cc1C(N)=O + [H] | 4.668 |
| bromo | CC(C)c1cnccc1Br | CC(C)c1cn[c]cc1Br + [H] | 4.670 |
| mercapto | CC(C)c1cnccc1S | CC(C)c1cn[c]cc1S + [H] | 4.670 |
| acetamido | CC(=O)Nc1ccncc1C(C)C | CC(=O)Nc1c[c]ncc1C(C)C + [H] | 4.670 |
| chloro | CC(C)c1cnccc1Cl | CC(C)c1cn[c]cc1Cl + [H] | 4.673 |
| acetyl | CC(=O)c1ccncc1C(C)C | CC(=O)c1c[c]ncc1C(C)C + [H] | 4.674 |
| fluoro | CC(C)c1cnccc1F | CC(C)c1cn[c]cc1F + [H] | 4.677 |
| formyl | CC(C)c1cnccc1C=O | CC(C)c1cn[c]cc1C=O + [H] | 4.679 |
| ethynyl | C#Cc1ccncc1C(C)C | C#Cc1c[c]ncc1C(C)C + [H] | 4.680 |
| methoxycarbonyl | COC(=O)c1ccncc1C(C)C | COC(=O)c1c[c]ncc1C(C)C + [H] | 4.681 |
| acetoxy | CC(=O)Oc1ccncc1C(C)C | CC(=O)Oc1c[c]ncc1C(C)C + [H] | 4.682 |
| carboxy | CC(C)c1cnccc1C(=O)O | CC(C)c1cn[c]cc1C(=O)O + [H] | 4.687 |
| methylsulfonyl | CC(C)c1cnccc1S(C)(=O)=O | CC(C)c1cn[c]cc1S(C)(=O)=O + [H] | 4.696 |
| trifluoromethyl | CC(C)c1cnccc1C(F)(F)F | CC(C)c1cn[c]cc1C(F)(F)F + [H] | 4.697 |
| cyano | CC(C)c1cnccc1C#N | CC(C)c1cn[c]cc1C#N + [H] | 4.700 |
| nitro | CC(C)c1cnccc1[N+](=O)[O-] | CC(C)c1cn[c]cc1[N+](=O)[O-] + [H] | 4.709 |

| substituent | molecule | product | bond dissociation enthalpy (eV) |
| --- | --- | --- | --- |
| methylthio | CSC(N)C(=O)OCC#N | CSC([NH])C(=O)OCC#N + [H] | 4.351 |
| tert-butyl | CC(C)(C)C(N)C(=O)OCC#N | CC(C)(C)C([NH])C(=O)OCC#N + [H] | 4.389 |
| aminomethyl | N#CCOC(=O)C(N)CN | N#CCOC(=O)C([NH])CN + [H] | 4.391 |
| isopropyl | CC(C)C(N)C(=O)OCC#N | CC(C)C([NH])C(=O)OCC#N + [H] | 4.394 |
| H | N#CCOC(=O)CN | N#CCOC(=O)C[NH] + [H] | 4.395 |
| ethyl | CCC(N)C(=O)OCC#N | CCC([NH])C(=O)OCC#N + [H] | 4.395 |
| phenyl | N#CCOC(=O)C(N)c1ccccc1 | N#CCOC(=O)C([NH])c1ccccc1 + [H] | 4.399 |
| acetyl | CC(=O)C(N)C(=O)OCC#N | CC(=O)C([NH])C(=O)OCC#N + [H] | 4.403 |
| cyclopropyl | N#CCOC(=O)C(N)C1CC1 | N#CCOC(=O)C([NH])C1CC1 + [H] | 4.419 |
| methyl | CC(N)C(=O)OCC#N | CC([NH])C(=O)OCC#N + [H] | 4.423 |
| benzyl | N#CCOC(=O)C(N)Cc1ccccc1 | N#CCOC(=O)C([NH])Cc1ccccc1 + [H] | 4.428 |
| mercapto | N#CCOC(=O)C(N)S | N#CCOC(=O)C([NH])S + [H] | 4.430 |
| acetamido | CC(=O)NC(N)C(=O)OCC#N | CC(=O)NC([NH])C(=O)OCC#N + [H] | 4.442 |
| vinyl | C=CC(N)C(=O)OCC#N | C=CC([NH])C(=O)OCC#N + [H] | 4.445 |
| dimethylamino | CN(C)C(N)C(=O)OCC#N | CN(C)C([NH])C(=O)OCC#N + [H] | 4.447 |
| hydroxymethyl | N#CCOC(=O)C(N)CO | N#CCOC(=O)C([NH])CO + [H] | 4.450 |
| carbamoyl | N#CCOC(=O)C(N)C(N)=O | N#CCOC(=O)C([NH])C(N)=O + [H] | 4.453 |
| amino | N#CCOC(=O)C(N)N | N#CCOC(=O)C([NH])N + [H] | 4.456 |
| hydroxy | N#CCOC(=O)C(N)O | N#CCOC(=O)C([NH])O + [H] | 4.476 |
| ethynyl | C#CC(N)C(=O)OCC#N | C#CC([NH])C(=O)OCC#N + [H] | 4.481 |
| cyano | N#CCOC(=O)C(N)C#N | N#CCOC(=O)C([NH])C#N + [H] | 4.491 |
| methoxycarbonyl | COC(=O)C(N)C(=O)OCC#N | COC(=O)C([NH])C(=O)OCC#N + [H] | 4.493 |
| formyl | N#CCOC(=O)C(N)C=O | N#CCOC(=O)C([NH])C=O + [H] | 4.501 |
| methoxy | COC(N)C(=O)OCC#N | COC([NH])C(=O)OCC#N + [H] | 4.517 |
| carboxy | N#CCOC(=O)C(N)C(=O)O | N#CCOC(=O)C([NH])C(=O)O + [H] | 4.543 |
| trifluoromethyl | N#CCOC(=O)C(N)C(F)(F)F | N#CCOC(=O)C([NH])C(F)(F)F + [H] | 4.548 |
| methylsulfonyl | CS(=O)(=O)C(N)C(=O)OCC#N | CS(=O)(=O)C([NH])C(=O)OCC#N + [H] | 4.548 |
| acetoxy | CC(=O)OC(N)C(=O)OCC#N | CC(=O)OC([NH])C(=O)OCC#N + [H] | 4.553 |
| bromo | N#CCOC(=O)C(N)Br | N#CCOC(=O)C([NH])Br + [H] | 4.563 |
| nitro | N#CCOC(=O)C(N)[N+](=O)[O-] | N#CCOC(=O)C([NH])[N+](=O)[O-] + [H] | 4.605 |
| fluoro | N#CCOC(=O)C(N)F | N#CCOC(=O)C([NH])F + [H] | 4.618 |
| chloro | N#CCOC(=O)C(N)Cl | N#CCOC(=O)C([NH])Cl + [H] | 4.635 |